Enthalpies of isomers (computed, isolated molecules, 298.15 K):

**C14H23N5O2 (±1.3 kJ/mol)**

| isomer | relative enthalpy (kJ/mol) |
| --- | --- |
| Nc1[nH]cc(NC[C@@]23CCC[C@@H]2CCCCN3)c1[N+](=O)[O-] | 0.0 |
| Nc1[nH]cc(NC[C@@]23CCC[C@H]2CCCCN3)c1[N+](=O)[O-] | 4.9 |

**C17H27N3 (±1.3 kJ/mol)**

| isomer | relative enthalpy (kJ/mol) |
| --- | --- |
| CN(c1cccnn1)[C@@H]1CCCCC[C@H]2CCCC[C@@H]21 | 0.0 |
| CN(c1cccnn1)[C@@H]1CCCCC[C@H]2CCCC[C@H]21 | 0.7 |
| CN(c1cccnn1)[C@@H]1CCCCC[C@@H]2CCCC[C@H]21 | 7.6 |
| CN(c1cccnn1)[C@@H]1CCCCC[C@@H]2CCCC[C@@H]21 | 26.4 |

**C7H13NO3 (±0.9 kJ/mol)**

| isomer | relative enthalpy (kJ/mol) |
| --- | --- |
| NCCC(=O)/C=C(\O)CCO | 0.0 |
| NCCC(=O)/C=C(/O)CCO | 32.5 |

**C13H23N5O2S (±1.3 kJ/mol)**

| isomer | relative enthalpy (kJ/mol) |
| --- | --- |
| CC(C)(C)c1cc(NS(=O)(=O)[C@@]23CCC[C@@H]2NNC3)n[nH]1 | 0.0 |
| CC(C)(C)c1cc(NS(=O)(=O)[C@@]23CCC[C@H]2NNC3)n[nH]1 | 69.1 |

**C11H8N4S (±3 kJ/mol)**

| isomer | relative enthalpy (kJ/mol) |
| --- | --- |
| c1cc2cnc(Nc3ccsn3)cc2cn1 | 0.0 |
| C(=C\c1nc[nH]n1)/c1ccc2scnc2c1 | 27.6 |
| c1cnc2c(Cc3nncs3)cncc2c1 | 63.4 |
| c1cnc2c(Cc3nnns3)cccc2c1 | 94.8 |

**C10H21N10P (±1.3 kJ/mol)**

| isomer | relative enthalpy (kJ/mol) |
| --- | --- |
| CN(C)[C@@H](CN)[P@@](C)c1nnc(CNc2n[nH]c(N)n2)[nH]1 | 0.0 |
| CN(C)[C@@H](CN)[P@](C)c1nnc(CNc2n[nH]c(N)n2)[nH]1 | 0.8 |

**C13H16ClNO4 (±3 kJ/mol)**

| isomer | relative enthalpy (kJ/mol) |
| --- | --- |
| O=C(O)[C@@H]1C[C@](Cl)(COc2ccccn2)CC[C@@H]1O | 0.0 |
| O=Cc1ccc2c(c1Cl)CC[C@@H]([C@H](CCO)NO)O2 | 258.0 |

**C5H11NO2S (±0.8 kJ/mol)**

| isomer | relative enthalpy (kJ/mol) |
| --- | --- |
| CC[N@@]1C[C@@H]1S(C)(=O)=O | 0.0 |
| CC[N@@]1C[C@H]1S(C)(=O)=O | 13.2 |